Calculated geometry and vibrations (gas phase, Å, at the energy minimum)

CC(=O)N/C=C/C=N/[N+](=O)[O-], C5H7N3O3:

18
C5H7N3O3
C -0.8422 3.3959 -1.5914
C -1.1862 2.0467 -1.0235
O -2.3055 1.5916 -0.9951
N -0.0982 1.3268 -0.5474
C -0.2266 0.0572 -0.0415
C 0.7994 -0.6728 0.4337
C 0.5605 -1.9927 0.9394
N 1.5463 -2.6861 1.3882
N 1.1251 -3.9948 1.8508
O -0.0511 -4.2124 2.0847
O 2.0390 -4.7743 1.9867
H -1.7211 4.0290 -1.5404
H -0.5593 3.2765 -2.6369
H -0.0152 3.8649 -1.0617
H 0.8139 1.7487 -0.5797
H -1.2427 -0.3125 -0.0563
H 1.8139 -0.2978 0.4495
H -0.4502 -2.3940 0.9409

Harmonic vibrations (cm^-1): 18, 42, 54, 66, 106, 157, 189, 248, 260, 354, 391, 459, 512, 552, 610, 631, 656, 736, 777, 869, 883, 958, 992, 1000, 1044, 1060, 1209, 1231, 1243, 1289, 1314, 1322, 1362, 1407, 1475, 1496, 1520, 1636, 1648, 1694, 1792, 3055, 3130, 3132, 3174, 3190, 3210, 3632
Zero-point energy: 82.6 kcal/mol
Entropy at 298.15 K (vibrations below 60 cm^-1 counted as 60): 452.0 J/(mol K)
Rotational constants (GHz): 5.012, 0.315, 0.297

CC(=O)N/C=C\C=N/[N+](=O)[O-], C5H7N3O3:

18
C5H7N3O3
C 1.9091 2.7432 0.9395
C 1.1986 2.1068 -0.2232
O 1.1482 2.5948 -1.3270
N 0.5658 0.9050 0.0729
C -0.1541 0.2174 -0.8766
C -0.8014 -0.9529 -0.7052
C -0.8393 -1.6746 0.5410
N -1.4074 -2.8004 0.7901
N -2.0607 -3.3540 -0.3599
O -3.2332 -3.0772 -0.4934
O -1.3938 -4.0975 -1.0469
H 2.2648 2.0113 1.6619
H 2.7437 3.3231 0.5603
H 1.2196 3.4202 1.4428
H 0.6561 0.5436 1.0049
H -0.1568 0.7175 -1.8340
H -1.3152 -1.3651 -1.5605
H -0.3441 -1.2613 1.4134

Harmonic vibrations (cm^-1): 27, 30, 46, 67, 92, 143, 149, 244, 288, 402, 430, 494, 544, 596, 613, 622, 672, 684, 802, 870, 887, 950, 969, 1002, 1014, 1059, 1075, 1214, 1251, 1297, 1352, 1367, 1406, 1438, 1474, 1496, 1506, 1638, 1645, 1693, 1794, 3056, 3132, 3150, 3171, 3209, 3226, 3654
Zero-point energy: 82.8 kcal/mol
Entropy at 298.15 K (vibrations below 60 cm^-1 counted as 60): 452.4 J/(mol K)
Rotational constants (GHz): 3.730, 0.384, 0.368